# Isomers, calculated (gas phase, 298.15 K, machine-learned potential, ±1 kJ/mol)

## C6H7O5P

isomer	enthalpy above the lowest of these (kJ/mol)
O=P(O)(O)O/C=C\c1ccco1	0.0
O=P(O)(O)O/C=C/c1ccco1	2.3

## C12H11F3OS

isomer	enthalpy above the lowest of these (kJ/mol)
C=C(/C=C/c1ccc(C(F)(F)F)cc1)[S@@](C)=O	0.0
C=C(/C=C\c1ccc(C(F)(F)F)cc1)[S@@](C)=O	16.3